Geometry and vibrations (calculated, isolated molecules, Å, at the energy minimum)

**CS(=O)(=O)COC(=N)CC1CC1, C7H13NO3S**

25
CS(=O)(=O)COC(=N)CC1CC1
C -0.55 1.03 0.74
S 2.06 -1.47 -2.56
C 0.86 -1.68 -1.26
H 4.21 -0.63 -2.49
H -0.92 1.63 -0.09
H -3.30 1.09 0.65
H 3.80 -1.48 -0.97
O 2.39 -2.80 -3.00
O 0.63 -0.41 -0.69
C -0.36 -0.37 0.24
H 1.24 -2.40 -0.54
H -1.14 0.63 2.81
H -2.12 3.18 1.38
C 3.45 -0.78 -1.72
C -2.25 2.40 2.12
H -3.60 0.65 2.39
C -1.48 1.13 1.91
H 0.44 1.43 0.98
C -2.96 1.15 1.68
H -1.69 -1.22 1.24
H -0.03 -2.09 -1.74
N -0.98 -1.43 0.55
H 3.15 0.17 -1.29
H -2.41 2.74 3.13
O 1.57 -0.50 -3.49

Harmonic vibrations (cm^-1): 24, 40, 67, 78, 95, 161, 172, 197, 242, 257, 291, 330, 360, 374, 457, 485, 516, 556, 661, 727, 784, 809, 823, 847, 878, 916, 926, 948, 971, 984, 999, 1013, 1053, 1057, 1084, 1131, 1144, 1164, 1181, 1205, 1227, 1229, 1272, 1292, 1328, 1353, 1388, 1405, 1447, 1459, 1466, 1469, 1478, 1479, 1521, 1720, 3041, 3065, 3069, 3084, 3135, 3144, 3151, 3162, 3170, 3183, 3232, 3245, 3524
Zero-point energy: 5.563 eV
Entropy at 298.15 K (vibrations below 60 cm^-1 counted as 60): 481.9 J/(mol K)
Rotational constants (GHz): 2.432, 0.311, 0.300

**CC(=O)OC[C@@H](C)C1CC1, C8H14O2**

24
CC(=O)OC[C@@H](C)C1CC1
H -1.12 -2.53 -2.89
H 1.71 -1.91 -0.73
H 1.19 2.82 3.16
C -0.98 -1.40 -0.98
C -0.83 -1.58 -2.46
C 0.06 -0.61 -0.23
H -2.93 -1.03 -1.99
C -0.59 0.03 0.99
H -1.39 -2.24 -0.44
H 2.00 -0.90 0.69
H -0.91 -0.74 1.69
H -1.78 0.38 -2.02
H 1.60 3.84 1.77
C 0.51 2.09 1.28
H 0.02 -1.11 -2.93
H 2.47 2.32 2.07
C -1.91 -0.69 -1.92
O -0.06 2.54 0.32
C 1.25 -1.48 0.16
H 0.93 -2.30 0.80
O 0.33 0.84 1.73
H -1.44 0.63 0.69
H 0.40 0.20 -0.88
C 1.51 2.83 2.12

Harmonic vibrations (cm^-1): 38, 45, 66, 87, 102, 176, 222, 255, 262, 338, 343, 452, 470, 497, 612, 667, 778, 824, 833, 857, 898, 941, 946, 978, 1004, 1010, 1053, 1072, 1078, 1081, 1138, 1155, 1184, 1204, 1223, 1226, 1272, 1308, 1321, 1364, 1404, 1410, 1423, 1439, 1475, 1480, 1488, 1492, 1505, 1507, 1520, 1796, 3032, 3040, 3066, 3071, 3107, 3124, 3132, 3139, 3141, 3141, 3146, 3181, 3227, 3240
Zero-point energy: 5.710 eV
Entropy at 298.15 K (vibrations below 60 cm^-1 counted as 60): 445.2 J/(mol K)
Rotational constants (GHz): 2.622, 0.705, 0.626

**CP(C)CC(=N)OCBr, C5H11BrNOP**

20
CP(C)CC(=N)OCBr
P -1.18 -0.85 -0.27
H -1.09 -2.11 1.78
H 1.11 -0.79 -1.18
H -1.42 -2.17 -2.30
H 2.38 0.29 0.44
H -1.91 -3.08 -0.87
H -0.16 -0.62 1.92
H -0.19 -2.89 -1.23
Br -0.55 2.83 2.33
C 0.19 3.20 0.56
H -0.35 4.05 0.19
H 0.01 0.31 -2.04
C -0.39 -1.46 1.26
C 0.82 1.09 -0.23
C -1.16 -2.39 -1.26
N 1.85 1.15 0.50
H 0.53 -2.03 1.06
H 1.25 3.38 0.72
C 0.32 -0.05 -1.06
O -0.05 2.14 -0.31

Harmonic vibrations (cm^-1): 24, 34, 74, 88, 144, 196, 214, 228, 266, 278, 307, 339, 445, 574, 643, 662, 692, 727, 760, 806, 834, 854, 857, 906, 945, 968, 980, 1059, 1106, 1155, 1218, 1290, 1316, 1318, 1333, 1386, 1456, 1466, 1469, 1476, 1479, 1482, 1714, 3019, 3024, 3044, 3108, 3109, 3112, 3126, 3127, 3131, 3221, 3535
Zero-point energy: 4.347 eV
Entropy at 298.15 K (vibrations below 60 cm^-1 counted as 60): 455.7 J/(mol K)
Rotational constants (GHz): 1.734, 0.472, 0.426